**Bond dissociation enthalpies of FC(F)C1OC1Cc1ccccc1, computed (isolated molecules, 298.15 K, ±0.6 kcal/mol)**

bond	radicals formed	bond dissociation enthalpy (kcal/mol)
C-C	FC(F)C1[CH]O1 + [CH2]c1ccccc1	84.9
C-H	FC(F)C1OC1[CH]c1ccccc1 + [H]	88.1
C-C	F[CH]F + [CH]1OC1Cc1ccccc1	98.8
C-C	[CH2]C1OC1C(F)F + [c]1ccccc1	101.0
C-H	F[C](F)C1OC1Cc1ccccc1 + [H]	101.2
C-H	FC(F)C1O[C]1Cc1ccccc1 + [H]	103.6
C-H	FC(F)[C]1OC1Cc1ccccc1 + [H]	104.8
C-H	FC(F)C1OC1Cc1[c]cccc1 + [H]	112.6
C-H	FC(F)C1OC1Cc1c[c]ccc1 + [H]	112.7
C-H	FC(F)C1OC1Cc1cc[c]cc1 + [H]	112.9
C-F	[F] + F[CH]C1OC1Cc1ccccc1	118.1